# Computed reaction enthalpies from bond strengths (gas phase, 298.15 K, bond dissociation enthalpies in kJ/mol, ±3 kJ/mol)

N#CCC=Cc1cccc([N+](=O)[O-])c1 + hydrogen sulfide (S) → N#CCC=Cc1cc(S)cc([N+](=O)[O-])c1 + hydrogen ([H][H])
Broken: C-H in N#CCC=Cc1cccc([N+](=O)[O-])c1 476, S-H in hydrogen sulfide (S) 380
Formed: C-S in N#CCC=Cc1cc(S)cc([N+](=O)[O-])c1 368, H-H in hydrogen ([H][H]) 435
ΔH = 856 - 803 = 53 kJ/mol